**Enthalpies of isomers, calculated (isolated molecules, 298.15 K, ±1 kJ/mol)**

C9H20O2Si

| isomer | enthalpy above the lowest of these (kJ/mol) |
| --- | --- |
| C=C(C)C[C@@H](O)[C@H](O)[Si](C)(C)C | 0.0 |
| C=C(C)C[C@@H](O)[C@@H](O)[Si](C)(C)C | 8.0 |

C15H16N4O5

| isomer | enthalpy above the lowest of these (kJ/mol) |
| --- | --- |
| CN(c1cc(/C=N\O)ccc1CO)c1nc(O/C=N\O)ccc1O | 0.0 |
| CN(c1cc(/C=N/O)ccc1CO)c1nc(O/C=N\O)ccc1O | 3.1 |
| CN(c1cc(/C=N\O)ccc1CO)c1nc(O/C=N/O)ccc1O | 8.2 |
| CN(c1cc(/C=N/O)ccc1CO)c1nc(O/C=N/O)ccc1O | 12.6 |

C12H17NO2

| isomer | enthalpy above the lowest of these (kJ/mol) |
| --- | --- |
| COc1ccc(/C=C/N(C)CCO)cc1 | 0.0 |
| COc1ccc(/C=C\N(C)CCO)cc1 | 16.2 |